Computed conformers of CS[C@]1(C=O)C[C@@H](C#N)C1 (gas phase, atoms numbered as in the SMILES, hydrogens last, machine-learned potential, ±0.4 kJ/mol):

conformer: shape | relative energy (kJ/mol)
1: C1-S2-C3-C4 -67°; S2-C3-C4-O5 108° | 0.0
2: C1-S2-C3-C4 71°; S2-C3-C4-O5 124° | 10.8
3: C1-S2-C3-C4 -180°; S2-C3-C4-O5 177° | 19.8